## Computed enthalpies of homolysis (gas phase, 298.15 K, machine-learned potential, ±0.5 kcal/mol)

### CC(C)(C)COCS

bond: radicals formed, enthalpy of homolysis (kcal/mol)
C-C: [CH3] (methyl radical) + C[C](C)COCS, 88.4
C-C: C[C](C)C (tert-butyl radical) + [CH2]OCS, 85.7
C-O: [CH2]C(C)(C)C + [O]CS, 87.3
C-O: CC(C)(C)C[O] + [CH2]S, 79.8
C-S: [CH2]OCC(C)(C)C + [SH] (sulfanyl radical), 72.4
C-H: [CH2]C(C)(C)COCS + [H] (hydrogen atom), 102.6
C-H: CC(C)(C)[CH]OCS + [H] (hydrogen atom), 96.6
C-H: CC(C)(C)CO[CH]S + [H] (hydrogen atom), 93.9
S-H: CC(C)(C)COC[S] + [H] (hydrogen atom), 87.1

### CC(C)COCC#N

C-C: [CH3] (methyl radical) + C[CH]COCC#N, 89.7
C-C: C[CH]C (isopropyl radical) + [CH2]OCC#N, 87.5
C-O: [CH2]C(C)C + N#CC[O], 89.3
C-O: CC(C)C[O] + [CH2]C#N, 75.4
C-C: [CH2]OCC(C)C + [C]#N, 114.0
C-H: [CH2]C(C)COCC#N + [H] (hydrogen atom), 102.1
C-H: C[C](C)COCC#N + [H] (hydrogen atom), 97.6
C-H: CC(C)[CH]OCC#N + [H] (hydrogen atom), 96.9
C-H: CC(C)CO[CH]C#N + [H] (hydrogen atom), 87.9